## Bonds broken and formed, computed (isolated molecules, 298.15 K, bond dissociation enthalpies in kJ/mol, machine-learned potential, ±3 kJ/mol)

N#Cc1ccc(-c2ccccc2)cc1 + O → Oc1ccccc1 + N#Cc1ccccc1
Broken: C-C in N#Cc1ccc(-c2ccccc2)cc1 496, O-H in O 496
Formed: C-O in Oc1ccccc1 466, C-H in N#Cc1ccccc1 473
ΔH = 992 - 939 = 53 kJ/mol